## Bond dissociation enthalpies, calculated (isolated molecules, 298.15 K, machine-learned potential, ±0.6 kcal/mol)

### CC(=O)c1cccc(C(=O)CC(N)=O)c1

{"bond": "C-C", "radicals_formed": "CC(=O)c1cccc([C]=O)c1 + [CH2]C(N)=O", "bond_dissociation_enthalpy_kcal_per_mol": 82.4}
{"bond": "C-C", "radicals_formed": "[CH2]C(=O)c1cccc(C(C)=O)c1 + N[C]=O", "bond_dissociation_enthalpy_kcal_per_mol": 82.8}
{"bond": "C-C", "radicals_formed": "[CH3] (methyl radical) + NC(=O)CC(=O)c1cccc([C]=O)c1", "bond_dissociation_enthalpy_kcal_per_mol": 86.3}
{"bond": "C-H", "radicals_formed": "CC(=O)c1cccc(C(=O)[CH]C(N)=O)c1 + [H] (hydrogen atom)", "bond_dissociation_enthalpy_kcal_per_mol": 91.9}
{"bond": "C-H", "radicals_formed": "[CH2]C(=O)c1cccc(C(=O)CC(N)=O)c1 + [H] (hydrogen atom)", "bond_dissociation_enthalpy_kcal_per_mol": 96.2}
{"bond": "C-C", "radicals_formed": "C[C]=O (acetyl radical) + NC(=O)CC(=O)c1c[c]ccc1", "bond_dissociation_enthalpy_kcal_per_mol": 98.4}
{"bond": "C-C", "radicals_formed": "CC(=O)c1c[c]ccc1 + NC(=O)C[C]=O", "bond_dissociation_enthalpy_kcal_per_mol": 99.9}
{"bond": "C-N", "radicals_formed": "CC(=O)c1cccc(C(=O)C[C]=O)c1 + [NH2] (amino radical)", "bond_dissociation_enthalpy_kcal_per_mol": 101.9}
{"bond": "C-H", "radicals_formed": "CC(=O)c1[c]c(C(=O)CC(N)=O)ccc1 + [H] (hydrogen atom)", "bond_dissociation_enthalpy_kcal_per_mol": 112.0}
{"bond": "C-H", "radicals_formed": "CC(=O)c1c[c]cc(C(=O)CC(N)=O)c1 + [H] (hydrogen atom)", "bond_dissociation_enthalpy_kcal_per_mol": 112.9}
{"bond": "C-H", "radicals_formed": "CC(=O)c1cc[c]c(C(=O)CC(N)=O)c1 + [H] (hydrogen atom)", "bond_dissociation_enthalpy_kcal_per_mol": 112.9}
{"bond": "C-H", "radicals_formed": "CC(=O)c1[c]ccc(C(=O)CC(N)=O)c1 + [H] (hydrogen atom)", "bond_dissociation_enthalpy_kcal_per_mol": 113.4}
{"bond": "N-H", "radicals_formed": "CC(=O)c1cccc(C(=O)CC([NH])=O)c1 + [H] (hydrogen atom)", "bond_dissociation_enthalpy_kcal_per_mol": 115.5}

### CC(=O)c1cccc(C(=O)CCN)c1

{"bond": "C-C", "radicals_formed": "[CH2]C(=O)c1cccc(C(C)=O)c1 + [CH2]N", "bond_dissociation_enthalpy_kcal_per_mol": 78.4}
{"bond": "C-C", "radicals_formed": "[CH3] (methyl radical) + NCCC(=O)c1cccc([C]=O)c1", "bond_dissociation_enthalpy_kcal_per_mol": 85.5}
{"bond": "C-C", "radicals_formed": "CC(=O)c1cccc([C]=O)c1 + [CH2]CN", "bond_dissociation_enthalpy_kcal_per_mol": 86.4}
{"bond": "C-N", "radicals_formed": "[CH2]CC(=O)c1cccc(C(C)=O)c1 + [NH2] (amino radical)", "bond_dissociation_enthalpy_kcal_per_mol": 86.9}
{"bond": "C-H", "radicals_formed": "CC(=O)c1cccc(C(=O)C[CH]N)c1 + [H] (hydrogen atom)", "bond_dissociation_enthalpy_kcal_per_mol": 92.4}
{"bond": "C-H", "radicals_formed": "CC(=O)c1cccc(C(=O)[CH]CN)c1 + [H] (hydrogen atom)", "bond_dissociation_enthalpy_kcal_per_mol": 93.3}
{"bond": "C-H", "radicals_formed": "[CH2]C(=O)c1cccc(C(=O)CCN)c1 + [H] (hydrogen atom)", "bond_dissociation_enthalpy_kcal_per_mol": 96.6}
{"bond": "C-C", "radicals_formed": "C[C]=O (acetyl radical) + NCCC(=O)c1c[c]ccc1", "bond_dissociation_enthalpy_kcal_per_mol": 97.9}
{"bond": "C-C", "radicals_formed": "CC(=O)c1c[c]ccc1 + NCC[C]=O", "bond_dissociation_enthalpy_kcal_per_mol": 98.7}
{"bond": "N-H", "radicals_formed": "CC(=O)c1cccc(C(=O)CC[NH])c1 + [H] (hydrogen atom)", "bond_dissociation_enthalpy_kcal_per_mol": 101.5}
{"bond": "C-H", "radicals_formed": "CC(=O)c1cc[c]c(C(=O)CCN)c1 + [H] (hydrogen atom)", "bond_dissociation_enthalpy_kcal_per_mol": 112.0}
{"bond": "C-H", "radicals_formed": "CC(=O)c1[c]ccc(C(=O)CCN)c1 + [H] (hydrogen atom)", "bond_dissociation_enthalpy_kcal_per_mol": 112.1}
{"bond": "C-H", "radicals_formed": "CC(=O)c1c[c]cc(C(=O)CCN)c1 + [H] (hydrogen atom)", "bond_dissociation_enthalpy_kcal_per_mol": 113.0}
{"bond": "C-H", "radicals_formed": "CC(=O)c1[c]c(C(=O)CCN)ccc1 + [H] (hydrogen atom)", "bond_dissociation_enthalpy_kcal_per_mol": 113.9}

### CC(=O)c1cccc(C(=O)CCO)c1

{"bond": "C-C", "radicals_formed": "[CH2]C(=O)c1cccc(C(C)=O)c1 + [CH2]O", "bond_dissociation_enthalpy_kcal_per_mol": 83.5}
{"bond": "C-C", "radicals_formed": "[CH3] (methyl radical) + O=[C]c1cccc(C(=O)CCO)c1", "bond_dissociation_enthalpy_kcal_per_mol": 85.6}
{"bond": "C-C", "radicals_formed": "CC(=O)c1cccc([C]=O)c1 + [CH2]CO", "bond_dissociation_enthalpy_kcal_per_mol": 87.1}
{"bond": "C-H", "radicals_formed": "CC(=O)c1cccc(C(=O)[CH]CO)c1 + [H] (hydrogen atom)", "bond_dissociation_enthalpy_kcal_per_mol": 93.9}
{"bond": "C-H", "radicals_formed": "CC(=O)c1cccc(C(=O)C[CH]O)c1 + [H] (hydrogen atom)", "bond_dissociation_enthalpy_kcal_per_mol": 95.2}
{"bond": "C-O", "radicals_formed": "[CH2]CC(=O)c1cccc(C(C)=O)c1 + [OH] (hydroxyl radical)", "bond_dissociation_enthalpy_kcal_per_mol": 96.3}
{"bond": "C-H", "radicals_formed": "[CH2]C(=O)c1cccc(C(=O)CCO)c1 + [H] (hydrogen atom)", "bond_dissociation_enthalpy_kcal_per_mol": 96.5}
{"bond": "C-C", "radicals_formed": "C[C]=O (acetyl radical) + O=C(CCO)c1c[c]ccc1", "bond_dissociation_enthalpy_kcal_per_mol": 97.9}
{"bond": "C-C", "radicals_formed": "CC(=O)c1c[c]ccc1 + O=[C]CCO", "bond_dissociation_enthalpy_kcal_per_mol": 99.2}
{"bond": "O-H", "radicals_formed": "CC(=O)c1cccc(C(=O)CC[O])c1 + [H] (hydrogen atom)", "bond_dissociation_enthalpy_kcal_per_mol": 107.5}
{"bond": "C-H", "radicals_formed": "CC(=O)c1[c]c(C(=O)CCO)ccc1 + [H] (hydrogen atom)", "bond_dissociation_enthalpy_kcal_per_mol": 111.4}
{"bond": "C-H", "radicals_formed": "CC(=O)c1[c]ccc(C(=O)CCO)c1 + [H] (hydrogen atom)", "bond_dissociation_enthalpy_kcal_per_mol": 112.1}
{"bond": "C-H", "radicals_formed": "CC(=O)c1cc[c]c(C(=O)CCO)c1 + [H] (hydrogen atom)", "bond_dissociation_enthalpy_kcal_per_mol": 112.1}
{"bond": "C-H", "radicals_formed": "CC(=O)c1c[c]cc(C(=O)CCO)c1 + [H] (hydrogen atom)", "bond_dissociation_enthalpy_kcal_per_mol": 113.0}